Geometry, calculated (isolated molecules, Å, at the energy minimum)

49
C14H27N5OSSi
C 0.88 3.57 -3.66
H -1.76 0.62 -0.68
H 1.27 0.24 3.49
H 1.32 -0.61 -2.60
C 2.12 -1.10 -2.04
Si 1.51 -2.04 -0.55
H 3.30 -3.74 -0.51
H 1.96 1.82 3.09
H 2.83 -0.32 -1.74
C -0.18 3.34 -4.54
H -1.40 2.74 3.27
C -0.94 0.44 1.77
H -3.56 -0.50 1.32
H -2.05 -2.15 3.42
C 0.02 2.09 -2.18
H -1.70 -2.11 1.69
C -2.07 -1.52 2.53
H 0.09 2.30 1.58
C 2.92 -3.00 0.19
C 1.35 1.00 2.71
H 2.61 -3.52 1.10
H -0.94 1.46 4.16
H -0.26 3.85 -5.48
H -0.58 -0.43 -1.45
C -0.03 1.54 2.35
H 1.02 1.54 -0.53
H 0.77 -1.53 1.70
H -4.15 -1.91 2.18
H 3.75 -2.34 0.46
H -1.88 0.91 1.45
O -1.17 -0.46 2.83
H 2.65 -1.77 -2.72
H -0.74 -2.70 -1.43
H -1.96 2.16 -4.74
N -1.03 1.77 -2.95
C 0.87 -0.89 0.82
N 0.11 1.49 -0.97
H 0.47 -3.95 -1.73
N -0.60 2.18 3.53
C -0.71 0.32 -0.66
S 2.20 0.30 1.28
N -0.42 -0.27 0.61
H 1.67 4.27 -3.92
H -3.84 -0.41 3.07
C 0.12 -3.22 -1.00
C -1.11 2.41 -4.12
N 1.00 2.96 -2.49
H -0.22 -3.76 -0.12
C -3.49 -1.05 2.26

Structure: CCO[C@H]1[C@@H](N)CS[C@H]([Si](C)(C)C)N1CNc1ncccn1

49
C14H27N5OSSi
C -3.36 1.92 3.56
H -0.03 -3.59 1.71
S 0.05 -0.45 -3.11
H 1.61 2.85 -2.41
H -3.46 -0.76 -1.72
H 3.19 2.66 -3.16
H -1.42 -3.30 2.76
H -1.82 -1.87 -3.35
H 0.44 1.76 -0.85
O -1.21 -1.22 1.08
N -2.48 1.60 1.36
H 1.79 1.87 -3.86
C -0.19 1.10 -0.25
C -1.04 -1.79 -2.59
H 3.42 -0.79 -3.76
H 0.22 -3.18 3.40
H -0.47 -2.73 -2.60
C 3.34 1.11 -0.23
C -1.66 -1.58 -1.21
H 4.15 -1.31 -2.24
H -4.21 2.03 4.21
H 0.05 -2.26 -0.17
H -1.84 2.11 5.07
C -2.05 1.96 4.02
C -0.40 -2.99 2.53
C -0.57 -1.35 -0.16
H -0.75 -0.91 3.02
H -2.86 -0.20 -0.30
H -1.20 1.19 -0.62
N -0.17 1.56 1.12
H 4.32 1.56 -0.34
C -1.26 1.65 1.92
C 2.26 2.14 -2.92
C 1.11 -0.47 -1.62
H 3.44 0.23 0.42
H 0.64 -1.17 1.98
H -4.49 1.68 1.74
Si 2.64 0.63 -1.90
C 3.86 -0.44 -2.83
H -2.12 -2.53 -0.93
N -2.61 -0.48 -1.24
N 0.36 -0.25 -0.39
H 1.51 -1.48 -1.55
C -3.51 1.73 2.19
C -0.37 -1.51 2.19
N -1.00 1.83 3.23
H 2.70 1.83 0.28
H 4.76 0.12 -3.07
H 0.70 1.49 1.62

Structure: CCO[C@H]1[C@@H](N)CS[C@@H]([Si](C)(C)C)N1CNc1ncccn1

11
C4H6O
C -0.99 -0.23 0.28
H -1.63 -1.11 0.28
H 0.16 1.70 -1.25
H -1.62 0.67 0.27
C 0.14 -0.18 -0.81
H 0.17 -0.29 2.35
C 1.11 -0.10 0.35
C 0.15 -0.20 1.28
H 0.20 -1.09 -1.39
O 0.11 0.88 -1.74
H 2.19 -0.04 0.38

Structure: O[C@H]1C=CC1

22
C9H11NO
H -1.56 -0.77 1.64
C -0.65 -2.05 -1.07
C -0.99 -3.36 -1.55
H -0.27 0.94 2.74
H 1.43 -2.39 -1.13
O -1.43 0.09 -0.24
N -1.33 -4.40 -1.94
C 2.34 1.89 -0.36
C 0.63 -1.70 -0.91
H 0.89 -0.71 -0.54
C 0.21 2.16 0.93
H 2.26 1.89 1.73
H 1.81 1.97 -1.30
H 0.01 3.09 1.47
C -1.82 -1.15 -0.78
C 1.70 1.98 0.81
C -1.14 0.06 1.09
H -2.35 -0.93 -1.71
H 3.41 1.75 -0.40
C -0.42 1.02 1.67
H -0.23 2.25 -0.06
H -2.52 -1.66 -0.11

Structure: C=CC/C=C\OCC(=C)C#N

24
C8H13NO2
O -0.86 -1.58 -2.39
C -0.34 -0.51 0.72
O -2.30 -1.98 -0.82
H -1.95 0.42 -0.36
C 0.82 -1.42 0.49
C 0.04 0.76 1.50
H 0.87 2.73 -1.23
H 1.71 -1.00 0.02
H 1.66 -3.35 0.62
H 1.88 1.24 0.47
H -0.88 1.28 1.78
C 0.81 -2.71 0.81
H -1.09 -1.06 1.29
H 0.77 0.30 -1.73
C 0.91 1.71 0.68
H -0.06 -3.17 1.26
H 1.13 2.60 1.26
N -1.42 -1.31 -1.34
C -0.13 0.83 -1.44
C 0.23 2.08 -0.63
C -1.01 -0.07 -0.60
H -0.65 1.10 -2.36
H -0.68 2.65 -0.41
H 0.55 0.47 2.42

Structure: C=C[C@H]1CCCC[C@H]1[N+](=O)[O-]

24
C8H13NO2
C 1.24 -0.92 -1.44
H 1.11 -2.00 -1.31
H -2.52 0.97 1.91
C -1.17 -0.39 -0.97
C -0.41 0.68 1.66
C 0.30 -0.05 -0.66
H -3.16 0.18 -0.38
H -2.02 1.51 -0.44
H 2.86 -1.13 -2.77
H -1.34 -0.26 -2.03
H 2.35 0.60 -2.36
H -2.06 -0.70 1.66
H 0.45 -1.24 1.14
C 0.53 -0.20 0.84
N 1.95 0.17 1.16
H -0.21 1.72 1.41
H -1.34 -1.45 -0.74
C 2.20 -0.46 -2.23
H -0.20 0.55 2.72
O 2.64 -0.66 1.73
C -2.13 0.46 -0.15
H 0.49 0.99 -0.92
C -1.86 0.33 1.34
O 2.32 1.29 0.85

Structure: C=C[C@H]1CCCC[C@@H]1[N+](=O)[O-]